## Conformers of CC(=O)OC[C@H](O)c1ccc(Cl)cc1, computed (gas phase, atoms numbered as in the SMILES, hydrogens last, ±0.004 eV)

conformer: shape | energy above the lowest (eV)
1: C1-C2-O4-C5 172°; C2-O4-C5-C6 82°; O4-C5-C6-O7 -82°; C5-C6-O7-H21 26°; C5-C6-C8-C9 -78°; hydrogen bond O7-H···O3 1.87 Å | 0.000
2: C1-C2-O4-C5 -180°; C2-O4-C5-C6 -87°; O4-C5-C6-O7 -60°; C5-C6-O7-H21 48°; C5-C6-C8-C9 -80° | 0.009
3: C1-C2-O4-C5 -179°; C2-O4-C5-C6 177°; O4-C5-C6-O7 -59°; C5-C6-O7-H21 51°; C5-C6-C8-C9 -87° | 0.023
4: C1-C2-O4-C5 -180°; C2-O4-C5-C6 -80°; O4-C5-C6-O7 -65°; C5-C6-O7-H21 174°; C5-C6-C8-C9 -89° | 0.041
5: C1-C2-O4-C5 -180°; C2-O4-C5-C6 74°; O4-C5-C6-O7 167°; C5-C6-O7-H21 173°; C5-C6-C8-C9 -100° | 0.054